## Vibrations, computed (isolated molecules, harmonic)

### Clc1ccc2ccc(C3CC3)nc2c1, C12H10ClN

Harmonic vibrations (cm^-1): 49, 86, 114, 121, 219, 230, 263, 333, 368, 379, 434, 441, 478, 520, 608, 626, 644, 693, 722, 787, 788, 798, 808, 836, 853, 902, 908, 923, 952, 971, 973, 990, 1056, 1090, 1090, 1114, 1128, 1148, 1157, 1192, 1213, 1218, 1236, 1268, 1310, 1366, 1410, 1425, 1448, 1459, 1485, 1502, 1542, 1601, 1645, 1660, 3149, 3151, 3178, 3182, 3183, 3200, 3216, 3219, 3242, 3254
Zero-point energy: 494 kJ/mol
Entropy at 298.15 K (vibrations below 60 cm^-1 counted as 60): 439.5 J/(mol K)
Rotational constants (GHz): 1.294, 0.342, 0.276

### CN(C)[C@@H]1COC(=O)[C@@H]1CCO, C8H15NO3

Harmonic vibrations (cm^-1): 71, 85, 122, 153, 180, 184, 207, 248, 270, 283, 305, 337, 405, 438, 491, 504, 572, 608, 619, 728, 756, 792, 851, 882, 936, 961, 984, 1018, 1039, 1069, 1084, 1119, 1122, 1127, 1175, 1180, 1197, 1209, 1237, 1252, 1261, 1286, 1315, 1322, 1338, 1383, 1392, 1406, 1426, 1450, 1477, 1483, 1490, 1502, 1508, 1510, 1523, 1530, 1534, 1845, 2970, 2991, 3017, 3020, 3046, 3061, 3061, 3082, 3092, 3102, 3106, 3128, 3129, 3137, 3609
Zero-point energy: 618 kJ/mol
Entropy at 298.15 K (vibrations below 60 cm^-1 counted as 60): 446.1 J/(mol K)
Rotational constants (GHz): 1.132, 0.915, 0.625

### O=C(O)CS(=O)(=O)NCF, C3H6FNO4S

Harmonic vibrations (cm^-1): 31, 71, 98, 135, 169, 258, 270, 320, 356, 406, 487, 524, 558, 590, 636, 666, 698, 788, 855, 909, 931, 993, 1109, 1143, 1179, 1203, 1215, 1289, 1303, 1399, 1418, 1424, 1442, 1491, 1517, 1812, 3088, 3112, 3155, 3186, 3543, 3759
Zero-point energy: 296 kJ/mol
Entropy at 298.15 K (vibrations below 60 cm^-1 counted as 60): 417.7 J/(mol K)
Rotational constants (GHz): 1.556, 0.994, 0.769

### C1CC[C@@H]2NC[C@@H]2C1, C7H13N

Harmonic vibrations (cm^-1): 150, 177, 303, 353, 363, 432, 474, 628, 676, 777, 796, 821, 874, 912, 917, 954, 976, 996, 1030, 1054, 1070, 1085, 1120, 1142, 1156, 1178, 1223, 1233, 1257, 1293, 1307, 1342, 1358, 1368, 1369, 1384, 1393, 1398, 1411, 1477, 1488, 1495, 1504, 1522, 2979, 3013, 3014, 3019, 3034, 3038, 3064, 3073, 3077, 3081, 3088, 3096, 3522
Zero-point energy: 510 kJ/mol
Entropy at 298.15 K (vibrations below 60 cm^-1 counted as 60): 339.3 J/(mol K)
Rotational constants (GHz): 3.351, 2.070, 1.540

### CC(C)[C@@H]1CO[C@@H](CNc2ccccn2)[C@@H](C=O)[C@@H]1C=O, C16H22N2O3

Harmonic vibrations (cm^-1): 23, 30, 44, 49, 71, 78, 103, 118, 131, 152, 167, 183, 211, 221, 232, 242, 254, 282, 291, 323, 362, 369, 402, 413, 449, 465, 484, 488, 532, 554, 575, 609, 633, 674, 708, 735, 747, 783, 790, 842, 852, 869, 880, 903, 933, 958, 974, 980, 983, 986, 1002, 1003, 1003, 1020, 1043, 1063, 1093, 1099, 1120, 1124, 1126, 1146, 1164, 1166, 1176, 1200, 1210, 1243, 1261, 1268, 1286, 1289, 1308, 1310, 1325, 1354, 1360, 1371, 1374, 1379, 1395, 1407, 1409, 1417, 1420, 1424, 1432, 1435, 1450, 1493, 1494, 1504, 1509, 1513, 1522, 1523, 1538, 1625, 1654, 1768, 1778, 2891, 2966, 3014, 3015, 3026, 3028, 3029, 3037, 3047, 3050, 3060, 3099, 3106, 3108, 3111, 3116, 3134, 3176, 3182, 3199, 3221, 3630
Zero-point energy: 957 kJ/mol
Entropy at 298.15 K (vibrations below 60 cm^-1 counted as 60): 617.6 J/(mol K)
Rotational constants (GHz): 0.617, 0.179, 0.165

### CC(C)[C@@H]1CO[C@H](CNc2ccccn2)[C@@H](C=O)[C@@H]1C=O, C16H22N2O3

Harmonic vibrations (cm^-1): 18, 24, 28, 45, 57, 76, 82, 125, 138, 166, 184, 203, 211, 222, 256, 264, 281, 293, 320, 352, 372, 397, 413, 423, 434, 448, 488, 517, 524, 556, 580, 630, 634, 643, 699, 747, 764, 789, 805, 826, 858, 866, 882, 924, 929, 943, 967, 976, 982, 994, 1000, 1003, 1013, 1037, 1052, 1062, 1077, 1113, 1115, 1121, 1128, 1151, 1158, 1165, 1173, 1188, 1208, 1227, 1260, 1267, 1281, 1290, 1304, 1320, 1330, 1333, 1352, 1360, 1366, 1386, 1391, 1399, 1406, 1411, 1416, 1419, 1422, 1428, 1455, 1464, 1492, 1504, 1510, 1519, 1522, 1537, 1538, 1624, 1653, 1765, 1773, 2934, 2967, 2993, 2996, 3003, 3010, 3027, 3032, 3049, 3062, 3068, 3099, 3107, 3123, 3130, 3132, 3134, 3175, 3182, 3197, 3219, 3616
Zero-point energy: 958 kJ/mol
Entropy at 298.15 K (vibrations below 60 cm^-1 counted as 60): 614.0 J/(mol K)
Rotational constants (GHz): 0.593, 0.176, 0.148